**Proton affinities of CN(C)CCCCCS, calculated (isolated molecules, 298.15 K, ±0.02 eV)**

| ion formed | atom | proton affinity (eV) |
| --- | --- | --- |
| C[NH+](C)CCCCCS | N | 10.292 |
| CN(C)CCCCC[SH2+] | S | 8.762 |